Conformers, computed (isolated molecules, atoms numbered as in the SMILES, hydrogens last, ±0.4 kJ/mol)

CC1CCN(C)CC1:

{"conformer": "1", "shape": "C1 on C2 equatorial; C6 on N5 equatorial", "delta_e_kj_per_mol": 0.00}
{"conformer": "2", "shape": "C1 on C2 equatorial; C6 on N5 axial", "delta_e_kj_per_mol": 13.91}
{"conformer": "3", "shape": "differs in other angles", "delta_e_kj_per_mol": 27.49}

CC1CCN(Cl)CC1:

{"conformer": "1", "shape": "C1 on C2 equatorial; Cl6 on N5 axial", "delta_e_kj_per_mol": 0.00}
{"conformer": "2", "shape": "C1 on C2 axial; Cl6 on N5 axial", "delta_e_kj_per_mol": 7.62}
{"conformer": "3", "shape": "differs in other angles", "delta_e_kj_per_mol": 22.82}
{"conformer": "4", "shape": "differs in other angles", "delta_e_kj_per_mol": 27.48}
{"conformer": "5", "shape": "differs in other angles", "delta_e_kj_per_mol": 27.64}